## Electron affinities of radicals (computed, gas phase, 298.15 K, machine-learned potential, ±2 kJ/mol)

radical: anion | electron affinity (kJ/mol)
CC(=O)OCC([NH])CC(C)C: CC(=O)OCC([NH-])CC(C)C | 118.4
C=C[C](C)C(=O)O: C=C[C-](C)C(=O)O | 170.7
CSC1C[C](C#N)CCC1=O: CSC1C[C-](C#N)CCC1=O | 173.2
[CH2]C(=O)OCC(N)CC(C)C: [CH2-]C(=O)OCC(N)CC(C)C | 186.5
C(#CC([N]c1ncc[nH]1)C1CC1)c1cccc2c[nH]cc12: C(#CC([N-]c1ncc[nH]1)C1CC1)c1cccc2c[nH]cc12 | 197.0
NC(=O)C(N)C(=O)N[CH]C=O: NC(=O)C(N)C(=O)N[CH-]C=O | 200.1
N[C](C(N)=O)C(=O)NCC=O: NC(=O)[C-](N)C(=O)NCC=O | 203.3
CS[C]1CC(C#N)CCC1=O: CS[C-]1CC(C#N)CCC1=O | 210.6
C(#CC(NC1=NC=C[N]1)C1CC1)c1cccc2c[nH]cc12: C(#CC(Nc1ncc[n-]1)C1CC1)c1cccc2c[nH]cc12 | 220.4
CSC1CC(C#N)C[CH]C1=O: CSC1CC(C#N)C[CH-]C1=O | 222.9
[O]CCc1ncc2cc(OC(F)(F)F)ncc2n1: [O-]CCc1ncc2cc(OC(F)(F)F)ncc2n1 | 225.6
C(#CC(Nc1ncc[nH]1)C1CC1)c1cccc2c1=C[N]C=2: C(#CC(Nc1ncc[nH]1)C1CC1)c1cccc2c[n-]cc12 | 244.4
[S]c1cccc(C=CCBr)c1: [S-]c1cccc(C=CCBr)c1 | 250.9
S=C([N]Br)NC1CC1: S=C([N-]Br)NC1CC1 | 294.9
S=C([N]C1CC1)NBr: S=C([N-]C1CC1)NBr | 307.8
[NH]C(=O)C(N)C(=O)NCC=O: [NH-]C(=O)C(N)C(=O)NCC=O | 324.3
C=CC(C)C([O])=O: C=CC(C)C(=O)[O-] | 338.1
NC(=O)C(N)C(=O)[N]CC=O: NC(=O)C(N)C(=O)[N-]CC=O | 366.7